Calculated conformers (isolated molecules, atoms numbered as in the SMILES, hydrogens last, from a machine-learned potential, ±0.4 kJ/mol):

**O=C(O)c1cc2c(nn1)CCSC2**

| conformer | shape | relative energy (kJ/mol) |
| --- | --- | --- |
| 1 | O1-C2-O3-H14 180°; O1-C2-C4-C5 0°; hydrogen bond O3-H···N9 1.99 Å | 0.0 |
| 2 | O1-C2-O3-H14 180°; O1-C2-C4-C5 0°; hydrogen bond O3-H···N9 1.98 Å | 2.9 |
| 3 | O1-C2-O3-H14 0°; O1-C2-C4-C5 1° | 16.2 |
| 4 | O1-C2-O3-H14 0°; O1-C2-C4-C5 1° | 19.5 |
| 5 | O1-C2-O3-H14 0°; O1-C2-C4-C5 178° | 23.5 |

**O=C(O)c1cc2ccccc2cc1O**

| conformer | shape | relative energy (kJ/mol) |
| --- | --- | --- |
| 1 | O1-C2-O3-H15 0°; O1-C2-C4-C5 179°; C12-C13-O14-H22 -179°; hydrogen bond O14-H···O1 1.76 Å | 0.0 |
| 2 | O1-C2-O3-H15 0°; O1-C2-C4-C5 0°; C12-C13-O14-H22 -180° | 15.7 |
| 3 | O1-C2-O3-H15 -174°; O1-C2-C4-C5 -170°; C12-C13-O14-H22 176°; hydrogen bond O14-H···O1 1.73 Å | 24.1 |
| 4 | O1-C2-O3-H15 180°; O1-C2-C4-C5 0°; C12-C13-O14-H22 1° | 32.6 |

**O=C(O)c1cc2ccccc2cn1**

| conformer | shape | relative energy (kJ/mol) |
| --- | --- | --- |
| 1 | O1-C2-O3-H14 -180°; O1-C2-C4-C5 -1°; hydrogen bond O3-H···N13 1.97 Å | 0.0 |
| 2 | O1-C2-O3-H14 0°; O1-C2-C4-C5 0° | 15.5 |
| 3 | O1-C2-O3-H14 0°; O1-C2-C4-C5 179° | 20.1 |

**O=C(O)c1cc2cncnc2c(C(=O)c2cncnn2)c1O**

| conformer | shape | relative energy (kJ/mol) |
| --- | --- | --- |
| 1 | O1-C2-O3-H23 0°; O1-C2-C4-C5 -179°; C11-C12-C13-O14 -114°; C12-C13-C15-C16 -168°; C12-C21-O22-H29 179°; hydrogen bond O22-H···O1 1.74 Å | 0.0 |
| 2 | O1-C2-O3-H23 0°; O1-C2-C4-C5 180°; C11-C12-C13-O14 73°; C12-C13-C15-C16 -173°; C12-C21-O22-H29 -179°; hydrogen bond O22-H···O1 1.75 Å | 2.2 |
| 3 | O1-C2-O3-H23 -180°; O1-C2-C4-C5 -2°; C11-C12-C13-O14 -158°; C12-C13-C15-C16 -144°; C12-C21-O22-H29 -7°; hydrogen bond O22-H···O14 1.66 Å | 4.5 |